# Conformers (computed, gas phase, atoms numbered as in the SMILES, hydrogens last, machine-learned potential, ±0.1 kcal/mol)

## O=C(c1cnsc1)c1ccnc2ncsc12

conformer: shape | ΔE (kcal/mol)
1: O1-C2-C3-C4 -150°; O1-C2-C8-C9 -160° | 0.00
2: O1-C2-C3-C4 -18°; O1-C2-C8-C9 -42° | 1.62

## F[C@H]1CCO[C@H]1C(F)(F)F

1: O5-C6-C7-F8 53° | 0.00
2: O5-C6-C7-F8 -53° | 1.83

16
F[C@H]1CCO[C@H]1C(F)(F)F conformer 1, 0.00 kcal/mol
F 0.07 -1.85 0.10
C -0.73 -0.76 -0.22
C -1.28 -0.17 1.07
C -0.11 0.69 1.51
O 0.37 1.28 0.30
C 0.11 0.39 -0.77
C 1.42 -0.03 -1.41
F 2.30 -0.52 -0.54
F 1.19 -0.96 -2.35
F 2.00 1.01 -2.01
H -1.48 -1.11 -0.92
H -1.56 -0.95 1.77
H -2.14 0.46 0.85
H -0.38 1.50 2.19
H 0.67 0.08 1.97
H -0.45 0.92 -1.54

16
F[C@H]1CCO[C@H]1C(F)(F)F conformer 2, 1.83 kcal/mol
F 2.06 0.25 0.57
C 0.71 0.46 0.76
C 0.14 1.45 -0.23
C -1.33 1.06 -0.23
O -1.37 -0.35 0.05
C -0.13 -0.80 0.52
C 0.47 -1.77 -0.49
F -0.41 -2.73 -0.78
F 0.80 -1.17 -1.64
F 1.57 -2.36 -0.00
H 0.58 0.79 1.79
H 0.59 1.27 -1.20
H 0.30 2.48 0.06
H -1.83 1.22 -1.18
H -1.88 1.58 0.55
H -0.27 -1.38 1.44

## F[C@H]1CCO[C@@H]1C(F)(F)F

1: O5-C6-C7-F8 175° | 0.00
2: O5-C6-C7-F8 -179° | 1.36

16
F[C@H]1CCO[C@@H]1C(F)(F)F conformer 1, 0.00 kcal/mol
F -0.10 2.19 0.40
C -0.15 1.02 -0.34
C 1.25 0.53 -0.60
C 1.57 -0.19 0.70
O 0.34 -0.82 1.07
C -0.74 -0.08 0.55
C -1.64 -1.02 -0.23
F -2.73 -0.37 -0.65
F -1.03 -1.51 -1.32
F -2.04 -2.05 0.51
H -0.74 1.22 -1.23
H 1.92 1.35 -0.83
H 1.24 -0.17 -1.43
H 1.87 0.51 1.48
H 2.32 -0.97 0.60
H -1.34 0.37 1.34

16
F[C@H]1CCO[C@@H]1C(F)(F)F conformer 2, 1.36 kcal/mol
F -2.18 -0.91 0.08
C -1.07 -0.14 -0.23
C -1.02 1.13 0.60
C 0.46 1.28 0.89
O 0.93 -0.07 1.06
C 0.22 -0.89 0.16
C 1.08 -1.20 -1.05
F 0.41 -1.96 -1.92
F 1.45 -0.08 -1.70
F 2.19 -1.85 -0.71
H -1.12 0.05 -1.30
H -1.45 1.98 0.09
H -1.56 0.94 1.52
H 0.68 1.81 1.81
H 0.99 1.75 0.06
H -0.02 -1.83 0.64

## O=P(O)(O)O/C=C/c1ccco1

1: O1-P2-O3-H13 -35°; O1-P2-O4-H14 -24°; O1-P2-O5-C6 -40°; P2-O5-C6-C7 -159°; C6-C7-C8-C9 180° | 0.00
2: O1-P2-O3-H13 -18°; O1-P2-O4-H14 -21°; O1-P2-O5-C6 -58°; P2-O5-C6-C7 36°; C6-C7-C8-C9 -179° | 0.43
3: O1-P2-O3-H13 -27°; O1-P2-O4-H14 -43°; O1-P2-O5-C6 177°; P2-O5-C6-C7 -178°; C6-C7-C8-C9 -179° | 1.04
4: O1-P2-O3-H13 177°; O1-P2-O4-H14 -40°; O1-P2-O5-C6 -33°; P2-O5-C6-C7 -165°; C6-C7-C8-C9 179° | 1.12
5: O1-P2-O3-H13 -177°; O1-P2-O4-H14 -12°; O1-P2-O5-C6 -57°; P2-O5-C6-C7 39°; C6-C7-C8-C9 179° | 1.17

19
O=P(O)(O)O/C=C/c1ccco1 conformer 1, 0.00 kcal/mol
O -1.13 0.64 3.39
P -0.42 1.72 2.72
O -0.93 3.18 3.01
O 1.12 1.84 3.03
O -0.45 1.69 1.14
C -0.32 0.48 0.48
C 0.07 0.47 -0.80
C 0.20 -0.72 -1.58
C 0.57 -0.92 -2.88
C 0.52 -2.33 -3.11
C 0.13 -2.88 -1.94
O -0.07 -1.92 -0.99
H -1.89 3.21 3.12
H 1.34 1.44 3.87
H -0.57 -0.40 1.05
H 0.29 1.41 -1.29
H 0.84 -0.15 -3.58
H 0.75 -2.86 -4.02
H -0.04 -3.89 -1.62

19
O=P(O)(O)O/C=C/c1ccco1 conformer 2, 0.43 kcal/mol
O -0.34 -1.72 2.62
P 1.00 -1.13 2.60
O 2.06 -1.93 1.76
O 1.68 -0.95 4.00
O 1.15 0.33 2.01
C 0.75 0.66 0.73
C -0.32 0.16 0.11
C -0.70 0.56 -1.23
C -1.74 0.18 -2.01
C -1.61 0.91 -3.24
C -0.50 1.68 -3.10
O 0.07 1.47 -1.88
H 1.78 -2.84 1.60
H 1.02 -0.95 4.70
H 1.40 1.41 0.30
H -0.94 -0.57 0.60
H -2.51 -0.53 -1.75
H -2.26 0.88 -4.10
H -0.00 2.38 -3.74

19
O=P(O)(O)O/C=C/c1ccco1 conformer 3, 1.04 kcal/mol
O 2.30 -0.28 -3.99
P 1.81 -0.75 -2.71
O 0.85 -2.01 -2.79
O 2.86 -1.21 -1.64
O 1.01 0.34 -1.91
C 0.42 0.07 -0.69
C -0.28 1.03 -0.08
C -0.93 0.84 1.19
C -1.68 1.68 1.96
C -2.06 0.93 3.12
C -1.51 -0.30 2.97
O -0.82 -0.37 1.80
H 0.40 -2.05 -3.63
H 3.57 -1.75 -2.01
H 0.55 -0.92 -0.30
H -0.37 2.00 -0.54
H -1.94 2.69 1.72
H -2.66 1.26 3.95
H -1.51 -1.19 3.57

19
O=P(O)(O)O/C=C/c1ccco1 conformer 4, 1.12 kcal/mol
O -2.19 2.42 -1.55
P -2.87 1.38 -0.80
O -3.50 0.26 -1.71
O -4.09 1.79 0.11
O -1.96 0.61 0.25
C -0.62 0.40 -0.02
C 0.06 -0.49 0.70
C 1.47 -0.75 0.52
C 2.33 -1.60 1.15
C 3.61 -1.42 0.54
C 3.43 -0.47 -0.41
O 2.14 -0.05 -0.44
H -3.91 -0.46 -1.22
H -3.94 2.62 0.57
H -0.20 1.02 -0.80
H -0.44 -1.06 1.47
H 2.07 -2.27 1.95
H 4.53 -1.91 0.78
H 4.09 -0.01 -1.12

## O=P(O)(O)O/C=C\c1ccco1

1: O1-P2-O3-H13 -37°; O1-P2-O4-H14 -23°; O1-P2-O5-C6 -38°; P2-O5-C6-C7 -162°; C6-C7-C8-C9 1° | 0.00
2: O1-P2-O3-H13 -22°; O1-P2-O4-H14 147°; O1-P2-O5-C6 -50°; P2-O5-C6-C7 -110°; C6-C7-C8-C9 -167° | 0.13
3: O1-P2-O3-H13 82°; O1-P2-O4-H14 -9°; O1-P2-O5-C6 175°; P2-O5-C6-C7 103°; C6-C7-C8-C9 166° | 0.95
4: O1-P2-O3-H13 -30°; O1-P2-O4-H14 30°; O1-P2-O5-C6 180°; P2-O5-C6-C7 -179°; C6-C7-C8-C9 0° | 1.01

19
O=P(O)(O)O/C=C\c1ccco1 conformer 1, 0.00 kcal/mol
O -0.53 3.71 -0.85
P -0.24 2.41 -1.43
O -1.14 1.95 -2.64
O 1.21 2.22 -2.01
O -0.38 1.17 -0.45
C 0.01 1.30 0.87
C 0.24 0.21 1.61
C 0.16 -1.16 1.16
C -0.13 -1.78 -0.02
C -0.03 -3.18 0.23
C 0.32 -3.31 1.53
O 0.44 -2.09 2.12
H -2.06 2.23 -2.53
H 1.61 3.06 -2.23
H 0.07 2.31 1.24
H 0.52 0.37 2.64
H -0.39 -1.29 -0.94
H -0.19 -3.98 -0.47
H 0.51 -4.16 2.16

19
O=P(O)(O)O/C=C\c1ccco1 conformer 2, 0.13 kcal/mol
O -0.84 -3.44 1.24
P 0.03 -2.29 1.31
O 0.99 -2.23 2.56
O 0.99 -2.09 0.09
O -0.70 -0.87 1.44
C -1.72 -0.57 0.56
C -1.59 0.34 -0.40
C -0.42 1.10 -0.77
C -0.29 2.20 -1.56
C 1.11 2.53 -1.59
C 1.72 1.60 -0.82
O 0.81 0.72 -0.31
H 0.65 -2.77 3.28
H 1.15 -1.15 -0.10
H -2.64 -1.11 0.73
H -2.48 0.56 -0.98
H -1.09 2.72 -2.05
H 1.58 3.34 -2.11
H 2.75 1.43 -0.54

19
O=P(O)(O)O/C=C\c1ccco1 conformer 3, 0.95 kcal/mol
O 3.01 1.71 1.04
P 1.57 1.82 0.95
O 0.90 1.97 -0.46
O 0.94 3.06 1.69
O 0.85 0.54 1.58
C -0.51 0.45 1.71
C -1.28 -0.27 0.89
C -0.90 -1.01 -0.29
C -1.57 -1.95 -1.01
C -0.72 -2.33 -2.10
C 0.40 -1.58 -1.98
O 0.31 -0.76 -0.89
H 0.80 1.11 -0.89
H 1.61 3.50 2.23
H -0.92 0.98 2.56
H -2.33 -0.34 1.15
H -2.55 -2.34 -0.77
H -0.92 -3.06 -2.86
H 1.30 -1.50 -2.54

19
O=P(O)(O)O/C=C\c1ccco1 conformer 4, 1.01 kcal/mol
O -3.20 -0.24 -1.54
P -2.50 0.90 -0.99
O -2.20 2.11 -1.94
O -3.20 1.70 0.18
O -1.09 0.46 -0.40
C -0.23 1.37 0.17
C 0.96 0.97 0.64
C 1.47 -0.38 0.61
C 1.00 -1.58 0.15
C 2.02 -2.53 0.44
C 3.03 -1.85 1.04
O 2.71 -0.54 1.16
H -2.08 1.83 -2.85
H -3.77 1.13 0.71
H -0.56 2.40 0.22
H 1.59 1.72 1.08
H 0.06 -1.75 -0.32
H 2.01 -3.59 0.22
H 3.99 -2.14 1.43

## C=C(C)C[C@H](CC=O)c1ccc(C)cc1

1: C1-C2-C4-C5 -123°; C2-C4-C5-C6 179°; C4-C5-C6-C7 164°; C5-C6-C7-O8 -13°; C4-C5-C9-C10 -127° | 0.00
2: C1-C2-C4-C5 -119°; C2-C4-C5-C6 -179°; C4-C5-C6-C7 64°; C5-C6-C7-O8 -126°; C4-C5-C9-C10 -120° | 0.61
3: C1-C2-C4-C5 -91°; C2-C4-C5-C6 67°; C4-C5-C6-C7 71°; C5-C6-C7-O8 4°; C4-C5-C9-C10 -77° | 0.63
4: C1-C2-C4-C5 5°; C2-C4-C5-C6 -171°; C4-C5-C6-C7 64°; C5-C6-C7-O8 -126°; C4-C5-C9-C10 -133° | 1.47
5: C1-C2-C4-C5 -15°; C2-C4-C5-C6 -68°; C4-C5-C6-C7 177°; C5-C6-C7-O8 139°; C4-C5-C9-C10 70° | 1.60